## Conformers of C#CC/C=N/CS(C)(=O)=O (computed, gas phase, atoms numbered as in the SMILES, hydrogens last, machine-learned potential, ±0.4 kJ/mol)

conformer,shape,ΔE (kJ/mol)
1,C2-C3-C4-N5 -129°; C4-N5-C6-S7 102°; N5-C6-S7-C8 59°,0.0
2,C2-C3-C4-N5 -125°; C4-N5-C6-S7 105°; N5-C6-S7-C8 60°,0.1
3,C2-C3-C4-N5 -130°; C4-N5-C6-S7 -104°; N5-C6-S7-C8 -58°,2.4
4,C2-C3-C4-N5 0°; C4-N5-C6-S7 -98°; N5-C6-S7-C8 -57°,3.8